Vibrations (computed, isolated molecules, harmonic)

C=CC[C@@H]1CC[C@H](CCO)C1=O, C10H16O2

Harmonic vibrations (cm^-1): 32, 49, 79, 93, 155, 169, 194, 217, 269, 287, 338, 398, 440, 467, 524, 555, 600, 634, 640, 689, 778, 827, 882, 889, 898, 924, 939, 944, 985, 1016, 1028, 1048, 1059, 1084, 1102, 1128, 1149, 1170, 1173, 1216, 1228, 1252, 1262, 1278, 1301, 1319, 1324, 1340, 1348, 1364, 1375, 1387, 1401, 1458, 1472, 1485, 1486, 1495, 1510, 1520, 1694, 1776, 2976, 2982, 3025, 3040, 3050, 3052, 3066, 3073, 3087, 3092, 3102, 3112, 3134, 3144, 3234, 3697
Zero-point energy: 646 kJ/mol
Entropy at 298.15 K (vibrations below 60 cm^-1 counted as 60): 459.5 J/(mol K)
Rotational constants (GHz): 1.507, 0.579, 0.546

c1cc([C@@H]2CC[C@@H](C3CCC3)C2)ccn1, C14H19N

Harmonic vibrations (cm^-1): 18, 32, 75, 86, 118, 144, 191, 225, 257, 301, 348, 385, 386, 425, 519, 562, 584, 618, 666, 680, 758, 774, 788, 804, 830, 863, 884, 904, 915, 933, 936, 946, 958, 973, 980, 999, 1003, 1009, 1010, 1042, 1086, 1090, 1104, 1107, 1134, 1146, 1164, 1203, 1219, 1232, 1239, 1244, 1257, 1259, 1261, 1269, 1279, 1283, 1295, 1308, 1315, 1329, 1345, 1351, 1356, 1393, 1419, 1448, 1482, 1490, 1491, 1497, 1510, 1517, 1531, 1608, 1647, 2983, 3021, 3025, 3038, 3044, 3047, 3051, 3056, 3067, 3094, 3098, 3106, 3110, 3113, 3130, 3166, 3167, 3183, 3188
Zero-point energy: 793 kJ/mol
Entropy at 298.15 K (vibrations below 60 cm^-1 counted as 60): 480.0 J/(mol K)
Rotational constants (GHz): 1.567, 0.265, 0.248